## Conformers (calculated, isolated molecules, atoms numbered as in the SMILES, hydrogens last, from a machine-learned potential, ±0.004 eV)

### C=CO[C@@H](/C=C\C#N)[Si](C)(C)C

{"conformer": "1", "shape": "C1-C2-O3-C4 0°; C2-O3-C4-C5 74°; O3-C4-C5-C6 -151°; O3-C4-Si9-C10 59°", "relative_energy_ev": 0.000}
{"conformer": "2", "shape": "C1-C2-O3-C4 0°; C2-O3-C4-C5 75°; O3-C4-C5-C6 20°; O3-C4-Si9-C10 -59°", "relative_energy_ev": 0.077}
{"conformer": "3", "shape": "C1-C2-O3-C4 -174°; C2-O3-C4-C5 71°; O3-C4-C5-C6 -148°; O3-C4-Si9-C10 57°", "relative_energy_ev": 0.079}
{"conformer": "4", "shape": "C1-C2-O3-C4 3°; C2-O3-C4-C5 142°; O3-C4-C5-C6 -149°; O3-C4-Si9-C10 178°", "relative_energy_ev": 0.099}
{"conformer": "5", "shape": "C1-C2-O3-C4 -158°; C2-O3-C4-C5 74°; O3-C4-C5-C6 24°; O3-C4-Si9-C10 -59°", "relative_energy_ev": 0.146}

### C=CO[C@@H](/C=C/C#N)c1ccc(C(F)(F)F)cc1

{"conformer": "1", "shape": "C1-C2-O3-C4 3°; C2-O3-C4-C5 165°; O3-C4-C5-C6 0°; O3-C4-C9-C10 -38°; C11-C12-C13-F14 30°", "relative_energy_ev": 0.000}
{"conformer": "2", "shape": "C1-C2-O3-C4 4°; C2-O3-C4-C5 162°; O3-C4-C5-C6 130°; O3-C4-C9-C10 149°; C11-C12-C13-F14 -33°", "relative_energy_ev": 0.021}
{"conformer": "3", "shape": "C1-C2-O3-C4 4°; C2-O3-C4-C5 165°; O3-C4-C5-C6 -125°; O3-C4-C9-C10 -31°; C11-C12-C13-F14 30°", "relative_energy_ev": 0.041}
{"conformer": "4", "shape": "C1-C2-O3-C4 -8°; C2-O3-C4-C5 82°; O3-C4-C5-C6 5°; O3-C4-C9-C10 -63°; C11-C12-C13-F14 -55°", "relative_energy_ev": 0.045}
{"conformer": "5", "shape": "C1-C2-O3-C4 170°; C2-O3-C4-C5 171°; O3-C4-C5-C6 1°; O3-C4-C9-C10 -46°; C11-C12-C13-F14 41°", "relative_energy_ev": 0.060}

### C=CO[C@@H](/C=C\C#N)c1ccc(C(F)(F)F)cc1

{"conformer": "1", "shape": "C1-C2-O3-C4 4°; C2-O3-C4-C5 166°; O3-C4-C5-C6 -142°; O3-C4-C9-C10 152°; C11-C12-C13-F14 87°", "relative_energy_ev": 0.000}
{"conformer": "2", "shape": "C1-C2-O3-C4 1°; C2-O3-C4-C5 75°; O3-C4-C5-C6 -141°; O3-C4-C9-C10 151°; C11-C12-C13-F14 -36°", "relative_energy_ev": 0.015}
{"conformer": "3", "shape": "C1-C2-O3-C4 169°; C2-O3-C4-C5 170°; O3-C4-C5-C6 -142°; O3-C4-C9-C10 154°; C11-C12-C13-F14 157°", "relative_energy_ev": 0.063}
{"conformer": "4", "shape": "C1-C2-O3-C4 165°; C2-O3-C4-C5 170°; O3-C4-C5-C6 -142°; O3-C4-C9-C10 -31°; C11-C12-C13-F14 13°", "relative_energy_ev": 0.064}
{"conformer": "5", "shape": "C1-C2-O3-C4 -165°; C2-O3-C4-C5 71°; O3-C4-C5-C6 -132°; O3-C4-C9-C10 -30°; C11-C12-C13-F14 -161°", "relative_energy_ev": 0.081}